Reaction thermochemistry, calculated (gas phase, 298.15 K, machine-learned potential, ±0.8 kcal/mol)

reaction: heat of reaction (kcal/mol) | ΔG (kcal/mol)
- C#Cc1cccc2cc([N+](=O)[O-])[nH]c12 + chlorine, ClCl ⇌ C#Cc1ccc(Cl)c2cc([N+](=O)[O-])[nH]c12 + hydrogen chloride, Cl: -29.1 | -28.6
- C#Cc1cccc2cc([N+](=O)[O-])[nH]c12 + methane, C ⇌ acetylene, C#C + Cc1cccc2cc([N+](=O)[O-])[nH]c12: 8.1 | 7.9
- C#Cc1cccc2cc([N+](=O)[O-])[nH]c12 + nitric acid, O[N+](=O)[O-] ⇌ C#Cc1cccc2c([N+](=O)[O-])c([N+](=O)[O-])[nH]c12 + water, O: -18.7 | -17.4
- C#Cc1cccc2cc([N+](=O)[O-])[nH]c12 + nitric acid, O[N+](=O)[O-] ⇌ C#Cc1ccc([N+](=O)[O-])c2cc([N+](=O)[O-])[nH]c12 + water, O: -28.5 | -27.1
- C#Cc1cccc2cc([N+](=O)[O-])[nH]c12 + 3 hydrogen, [H][H] ⇌ C#Cc1cccc2cc(N)[nH]c12 + 2 water, O: -110.0 | -107.1
- C#Cc1cccc2cc([N+](=O)[O-])[nH]c12 + chlorine, ClCl ⇌ C#Cc1c(Cl)ccc2cc([N+](=O)[O-])[nH]c12 + hydrogen chloride, Cl: -27.9 | -27.4
- C#Cc1cccc2cc([N+](=O)[O-])[nH]c12 + hydrogen, [H][H] ⇌ C=Cc1cccc2cc([N+](=O)[O-])[nH]c12: -39.9 | -30.9
- COC(NC(=O)c1ccccc1)C(C)C + methane, C ⇌ isobutane, CC(C)C + COCNC(=O)c1ccccc1: 7.5 | 5.8
- COC(NC(=O)c1ccccc1)C(C)C + nitric acid, O[N+](=O)[O-] ⇌ COC(NC(=O)c1ccc([N+](=O)[O-])cc1)C(C)C + water, O: -29.5 | -27.8
- COC(NC(=O)c1ccccc1)C(C)C + chlorine, ClCl ⇌ COC(NC(=O)c1ccccc1)C(C)CCl + hydrogen chloride, Cl: -29.5 | -28.4
- COC(NC(=O)c1ccccc1)C(C)C + chlorine, ClCl ⇌ COC(NC(=O)c1cccc(Cl)c1)C(C)C + hydrogen chloride, Cl: -29.0 | -28.2
- COC(NC(=O)c1ccccc1)C(C)C + water, O ⇌ COC(N)C(C)C + benzoic acid, O=C(O)c1ccccc1: 4.7 | 2.8
- COC(NC(=O)c1ccccc1)C(C)C + chlorine, ClCl ⇌ COC(NC(=O)c1ccccc1Cl)C(C)C + hydrogen chloride, Cl: -27.3 | -26.2
- COC(NC(=O)c1ccccc1)C(C)C + chlorine, ClCl ⇌ COC(NC(=O)c1ccccc1)C(C)(C)Cl + hydrogen chloride, Cl: -33.3 | -32.0
- COC(NC(=O)c1ccccc1)C(C)C + nitric acid, O[N+](=O)[O-] ⇌ COC(NC(=O)c1cccc([N+](=O)[O-])c1)C(C)C + water, O: -30.0 | -28.3
- OCn1ncnn1 + chlorine, ClCl ⇌ OCn1nnc(Cl)n1 + hydrogen chloride, Cl: -25.0 | -24.5
- OCn1ncnn1 + nitric acid, O[N+](=O)[O-] ⇌ O=[N+]([O-])c1nnn(CO)n1 + water, O: -18.1 | -17.0
- OCn1ncnn1 + chlorine, ClCl ⇌ OC(Cl)n1ncnn1 + hydrogen chloride, Cl: -28.4 | -27.7
- OCn1ncnn1 ⇌ O=Cn1ncnn1 + hydrogen, [H][H]: 18.3 | 10.0
- CC(=O)CC1CCC=CC1CF + methanol, CO ⇌ COC(C)(O)CC1CCC=CC1CF: -7.3 | 6.6
- CC(=O)CC1CCC=CC1CF + water, O ⇌ CC(=O)CC1CCCC(O)C1CF: -9.4 | 2.5
- CC(=O)CC1CCC=CC1CF + hydrogen chloride, Cl ⇌ CC(=O)CC1CCC(Cl)CC1CF: -14.8 | -4.6
- CC(=O)CC1CCC=CC1CF + water, O ⇌ CC(O)(O)CC1CCC=CC1CF: -4.3 | 7.8
- CC(=O)CC1CCC=CC1CF + bromine, BrBr ⇌ CC(=O)CC1CCC(Br)C(Br)C1CF: -28.1 | -15.9
- CC(=O)CC1CCC=CC1CF + hydrogen bromide, Br ⇌ CC(=O)CC1CCC(Br)CC1CF: -17.2 | -6.5
- CC(=O)CC1CCC=CC1CF + hydroxylamine, NO ⇌ CC(CC1CCC=CC1CF)=NO + water, O: -10.9 | -9.6
- CC(=O)CC1CCC=CC1CF + hydrogen, [H][H] ⇌ CC(=O)CC1CCCCC1CF: -27.6 | -18.6